## Effects of one substituent (computed, gas phase, 298.15 K, machine-learned potential, ±2 kJ/mol)

### Bond dissociation enthalpy

| substituent | molecule | product | bond dissociation enthalpy (kJ/mol) |
| --- | --- | --- | --- |
| aminomethyl | CC(=O)c1cccc(CN)n1 | CC(=O)c1c[c]cc(CN)n1 + [H] | 468 |
| benzyl | CC(=O)c1cccc(Cc2ccccc2)n1 | CC(=O)c1c[c]cc(Cc2ccccc2)n1 + [H] | 468 |
| dimethylamino | CC(=O)c1cccc(N(C)C)n1 | CC(=O)c1c[c]cc(N(C)C)n1 + [H] | 468 |
| cyclopropyl | CC(=O)c1cccc(C2CC2)n1 | CC(=O)c1c[c]cc(C2CC2)n1 + [H] | 469 |
| H | 2-acetylpyridine, CC(=O)c1ccccn1 | CC(=O)c1c[c]ccn1 + [H] | 469 |
| hydroxymethyl | CC(=O)c1cccc(CO)n1 | CC(=O)c1c[c]cc(CO)n1 + [H] | 470 |
| formyl | CC(=O)c1cccc(C=O)n1 | CC(=O)c1c[c]cc(C=O)n1 + [H] | 470 |
| methoxycarbonyl | COC(=O)c1cccc(C(C)=O)n1 | COC(=O)c1c[c]cc(C(C)=O)n1 + [H] | 471 |
| bromo | CC(=O)c1cccc(Br)n1 | CC(=O)c1c[c]cc(Br)n1 + [H] | 471 |
| carbamoyl | CC(=O)c1cccc(C(N)=O)n1 | CC(=O)c1c[c]cc(C(N)=O)n1 + [H] | 471 |
| hydroxy | CC(=O)c1cccc(O)n1 | CC(=O)c1c[c]cc(O)n1 + [H] | 471 |
| methylsulfonyl | CC(=O)c1cccc(S(C)(=O)=O)n1 | CC(=O)c1c[c]cc(S(C)(=O)=O)n1 + [H] | 471 |

### Deprotonation enthalpy

| substituent | molecule | product | deprotonation enthalpy (kJ/mol) |
| --- | --- | --- | --- |
| nitro | C=CCCCC[N+](=O)[O-] | C=CCCC[CH-][N+](=O)[O-] | 1482 |
| formyl | C=CCCCCC=O | C=CCCC[CH-]C=O | 1512 |
| acetyl | C=CCCCCC(C)=O | C=CCCC[CH-]C(C)=O | 1523 |
| methylsulfonyl | C=CCCCCS(C)(=O)=O | C=CCCC[CH-]S(C)(=O)=O | 1532 |
| carboxy | C=CCCCCC(=O)O | C=CCCC[CH-]C(=O)O | 1534 |
| methoxycarbonyl | C=CCCCCC(=O)OC | C=CCCC[CH-]C(=O)OC | 1550 |
| cyano | C=CCCCCC#N | C=CCCC[CH-]C#N | 1560 |
| carbamoyl | C=CCCCCC(N)=O | C=CCCC[CH-]C(N)=O | 1562 |